## Enthalpies of isomers of C8H13F3O, computed (isolated molecules, 298.15 K, ±0.5 kcal/mol)

| isomer | enthalpy above the lowest of these (kcal/mol) |
| --- | --- |
| OC[C@H]1CC[C@H](C(F)(F)F)CC1 | 0.0 |
| CC(=O)CCCCCC(F)(F)F | 1.8 |
| CC[C@@H]1CC[C@@H](OC(F)(F)F)C1 | 4.0 |
| OCC[C@@H]1CC[C@H](C(F)(F)F)C1 | 5.2 |
| CO[C@@]1(C)CC[C@H](C(F)(F)F)C1 | 9.8 |
| CC(C)[C@@H](CC=O)CC(F)(F)F | 9.1 |
| OC[C@@H](CC1CCC1)C(F)(F)F | 26.0 |
| CC(C)(C)CC(=O)CC(F)(F)F | 3.4 |